# Vibrations (calculated, isolated molecules, harmonic)

## C#C/C=C\[C@H](OC=C)[C@@H]1CO1, C9H10O2

Vibrational wavenumbers, cm⁻¹: 37, 71, 95, 106, 149, 188, 196, 264, 283, 316, 378, 460, 547, 579, 628, 652, 657, 682, 712, 758, 820, 848, 905, 916, 956, 984, 990, 999, 1020, 1095, 1116, 1119, 1171, 1178, 1230, 1238, 1290, 1321, 1358, 1376, 1422, 1440, 1455, 1528, 1668, 1680, 2156, 3040, 3124, 3134, 3178, 3178, 3196, 3208, 3229, 3273, 3460
Zero-point energy: 104.4 kcal/mol
Entropy at 298.15 K (vibrations below 60 cm^-1 counted as 60): 438.9 J/(mol K)
Rotational constants (GHz): 1.431, 0.857, 0.637

## C#C/C=C/[C@H](OC=C)OC(C)=O, C9H10O3

Vibrational wavenumbers, cm⁻¹: 32, 51, 56, 73, 86, 104, 133, 138, 197, 227, 285, 309, 383, 440, 460, 524, 569, 613, 631, 636, 654, 706, 711, 831, 866, 908, 969, 975, 980, 984, 1021, 1041, 1073, 1076, 1186, 1195, 1273, 1291, 1322, 1346, 1373, 1410, 1417, 1448, 1479, 1486, 1697, 1704, 1805, 2163, 3067, 3071, 3144, 3174, 3184, 3194, 3194, 3200, 3277, 3463
Zero-point energy: 106.2 kcal/mol
Entropy at 298.15 K (vibrations below 60 cm^-1 counted as 60): 491.0 J/(mol K)
Rotational constants (GHz): 1.296, 0.516, 0.397